**Conformers, calculated (gas phase, atoms numbered as in the SMILES, hydrogens last, ±0.4 kJ/mol)**

C[C@@H]1CCC[C@H]2CCC[C@@H](N(C)C)[C@H]21

conformer	shape	relative energy (kJ/mol)
1	C9-C10-N11-C12 -175°; C1 on C2 equatorial; C7 on C6 axial; C10 on C14 equatorial; C5 on C6 equatorial; N11 on C10 equatorial; C2 on C14 axial	0.0
2	C9-C10-N11-C12 -166°	18.4

C[C@@H]1CCC[C@@H]2CCC[C@@H](Oc3c[nH]cn3)[C@@H]21

conformer	shape	relative energy (kJ/mol)
1	C9-C10-O11-C12 -84°; C10-O11-C12-C13 179°; C1 on C2 equatorial; C7 on C6 equatorial; C10 on C17 axial; C5 on C6 axial; O11 on C10 equatorial; C2 on C17 equatorial	0.0
2	C9-C10-O11-C12 61°; C10-O11-C12-C13 -172°; C1 on C2 equatorial; C7 on C6 equatorial; C10 on C17 axial; C5 on C6 axial; O11 on C10 equatorial; C2 on C17 equatorial	11.1
3	C9-C10-O11-C12 -164°; C10-O11-C12-C13 -166°; C1 on C2 axial; C7 on C6 axial; C10 on C17 equatorial; C5 on C6 equatorial; O11 on C10 axial; C2 on C17 axial	12.6
4	C9-C10-O11-C12 -161°; C10-O11-C12-C13 -174°; C1 on C2 axial; C7 on C6 axial; C10 on C17 equatorial; C5 on C6 equatorial; O11 on C10 axial; C2 on C17 axial	12.8
5	C9-C10-O11-C12 -70°; C10-O11-C12-C13 160°; C1 on C2 axial; C7 on C6 axial; C10 on C17 equatorial; C5 on C6 equatorial; O11 on C10 axial; C2 on C17 axial	14.6

C[C@@H]1CCC[C@@H]2CCC[C@@H](Oc3c[nH]cn3)[C@H]21

conformer	shape	relative energy (kJ/mol)
1	C9-C10-O11-C12 -74°; C10-O11-C12-C13 152°; C1 on C2 equatorial; C7 on C6 equatorial; C10 on C17 equatorial; C5 on C6 equatorial; O11 on C10 axial; C2 on C17 equatorial	0.0
2	C9-C10-O11-C12 -74°; C10-O11-C12-C13 162°	26.5
3	C9-C10-O11-C12 -76°; C10-O11-C12-C13 175°	27.8
4	C9-C10-O11-C12 -77°; C10-O11-C12-C13 168°	29.6
5	C9-C10-O11-C12 -81°; C10-O11-C12-C13 0°	35.2

C[C@@H]1CCC[C@@H]2CCC[C@H](Oc3c[nH]cn3)[C@@H]21

conformer	shape	relative energy (kJ/mol)
1	C9-C10-O11-C12 76°; C10-O11-C12-C13 -164°; C1 on C2 equatorial; C7 on C6 equatorial; C10 on C17 axial; C5 on C6 axial; O11 on C10 axial; C2 on C17 equatorial	0.0
2	C9-C10-O11-C12 79°; C10-O11-C12-C13 -171°; C1 on C2 equatorial; C7 on C6 equatorial; C10 on C17 axial; C5 on C6 axial; O11 on C10 axial; C2 on C17 equatorial	0.1
3	C9-C10-O11-C12 81°; C10-O11-C12-C13 0°; C1 on C2 equatorial; C7 on C6 equatorial; C10 on C17 axial; C5 on C6 axial; O11 on C10 axial; C2 on C17 equatorial	4.9
4	C9-C10-O11-C12 164°; C10-O11-C12-C13 168°; C1 on C2 axial; C7 on C6 axial; C10 on C17 equatorial; C5 on C6 equatorial; O11 on C10 equatorial; C2 on C17 axial	14.5
5	C9-C10-O11-C12 78°; C10-O11-C12-C13 -176°; C1 on C2 axial; C7 on C6 axial; C10 on C17 equatorial; C5 on C6 equatorial; O11 on C10 equatorial; C2 on C17 axial	17.4

C[C@@H]1CCC[C@@H]2CCC[C@@H]21

conformer	shape	relative energy (kJ/mol)
1	C1 on C2 equatorial; C7 on C6 equatorial; C9 on C10 axial	0.0
2	differs in other angles	15.5
3	C1 on C2 axial; C7 on C6 axial; C9 on C10 equatorial	15.8

C[C@@H]1CCC[C@@H]2CCC[C@H]21

conformer	shape	relative energy (kJ/mol)
1	C1 on C2 equatorial; C7 on C6 equatorial; C9 on C10 equatorial	0.0
2	differs in other angles	26.3